Deprotonation enthalpies of CS(=O)(=O)C=N, calculated (isolated molecules, 298.15 K, from a machine-learned potential, ±0.4 kcal/mol)

ion formed,atom,deprotonation enthalpy (kcal/mol)
[CH2-]S(=O)(=O)C=N,C,353.8